Computed positions (pm) and forces (nN, ±0.014), one bond to hydrogen stretched or pressed. Atoms in the order of the SMILES, hydrogens last

molecule                               bond     relaxed length (pm)  length (pm)  force on H, away from its neighbour (nN)  energy above the relaxed shape (zJ)
C=C[C@@H](CN)S/C=C/C(C)C               C11–H28  108.9                141.6        -7.154                                    158
Cc1ccc([C@@H]2C(=O)OC[C@@H]2C(C)C)cc1  C1–H18   108.8                119.6        -4.227                                    25

C=C[C@@H](CN)S/C=C/C(C)C

atom x y z Fx Fy Fz
C1 -48.7 183.9 -262.7 0.000 -0.035 -0.070
C2 51.6 96.5 -272.6 -0.017 0.013 0.036
C3 167.9 86.1 -179.1 -0.003 0.002 0.000
C4 178.4 197.5 -76.4 0.009 0.030 0.032
N5 305.6 187.9 -5.9 -0.020 -0.018 -0.043
S6 168.5 -79.0 -99.5 -0.009 0.002 -0.001
C7 18.2 -70.9 -9.3 0.021 -0.011 0.017
C8 6.7 -121.8 113.7 0.033 0.055 -0.089
C9 -120.9 -133.9 191.9 0.509 -0.176 0.277
C10 -240.8 -70.0 123.6 -0.115 -0.172 -0.041
C11 -148.3 -281.2 222.7 4.477 -2.240 2.602
H12 -129.0 183.7 -335.0 0.010 -0.005 0.027
H13 -53.0 258.1 -184.4 0.000 0.025 0.038
H14 50.6 23.4 -352.6 0.008 -0.007 -0.016
H15 260.8 84.1 -236.6 -0.005 -0.004 -0.012
H16 175.6 293.1 -129.0 0.012 -0.008 -0.003
H17 90.9 193.4 -10.4 -0.003 -0.012 -0.007
H18 310.0 99.5 43.4 0.000 0.005 0.005
H19 313.0 261.2 63.2 0.004 0.016 0.027
H20 -66.3 -28.7 -62.3 -0.029 0.006 -0.026
H21 95.6 -162.0 161.3 -0.022 -0.022 0.044
H22 -104.7 -82.8 287.4 -0.012 -0.008 -0.001
H23 -329.1 -78.6 186.8 -0.015 0.015 0.005
H24 -262.6 -119.9 29.0 -0.012 0.014 -0.006
H25 -223.9 35.7 103.0 0.043 -0.025 0.032
H26 -167.3 -335.8 130.2 0.398 -0.251 0.162
H27 -235.6 -291.7 287.1 0.348 -0.198 0.276
H28 -37.8 -341.8 287.3 -5.611 3.008 -3.264

Cc1ccc([C@@H]2C(=O)OC[C@@H]2C(C)C)cc1

atom x y z Fx Fy Fz
C1 257.7 -202.3 328.7 1.830 -2.595 -1.968
C2 149.7 -139.1 245.5 0.078 -0.107 -0.099
C3 79.1 -213.5 151.0 -0.022 -0.064 -0.030
C4 -22.8 -156.4 75.9 0.013 -0.003 0.025
C5 -56.9 -22.0 92.4 0.006 0.046 0.024
C6 -164.3 44.4 9.2 0.027 0.006 -0.042
C7 -283.5 -49.2 -6.6 0.029 0.008 -0.004
O8 -369.1 -73.6 73.1 -0.042 -0.013 0.042
O9 -280.3 -107.0 -129.4 0.014 0.000 -0.015
C10 -169.2 -57.5 -205.5 -0.006 -0.018 -0.028
C11 -126.4 72.5 -137.8 0.020 -0.001 0.026
C12 17.3 113.9 -167.1 -0.003 -0.015 0.062
C13 47.5 250.7 -107.1 -0.005 -0.016 0.038
C14 43.2 116.0 -317.3 -0.028 -0.002 -0.048
C15 12.3 51.9 188.1 -0.031 -0.001 -0.031
C16 114.2 -5.6 263.1 0.063 -0.027 0.041
H17 328.9 -127.8 363.5 0.095 -0.090 -0.077
H18 317.3 -285.4 266.6 -2.098 2.937 2.200
H19 215.1 -251.1 416.4 0.074 -0.119 -0.083
H20 103.7 -318.0 136.4 -0.001 0.055 0.011
H21 -77.1 -218.1 5.6 -0.009 -0.016 -0.016
H22 -198.0 134.1 60.6 -0.011 0.014 0.009
H23 -203.3 -44.0 -307.7 0.000 -0.004 0.002
H24 -89.3 -131.9 -204.1 -0.005 0.006 0.008
H25 -193.0 151.8 -173.4 0.000 0.002 -0.003
H26 83.7 40.0 -121.2 -0.018 0.017 -0.013
H27 -17.8 326.5 -150.8 -0.004 0.007 -0.013
H28 150.6 279.6 -127.4 0.006 0.009 -0.002
H29 33.3 251.7 0.8 -0.001 -0.001 -0.029
H30 145.2 148.1 -338.0 0.026 0.012 -0.002
H31 -24.4 186.0 -367.0 0.006 -0.008 0.005
H32 29.5 18.0 -362.9 0.000 0.001 0.006
H33 -14.3 155.5 204.8 0.006 -0.013 0.007
H34 166.6 54.3 336.5 -0.007 -0.005 -0.003